Computed conformers (isolated molecules, atoms numbered as in the SMILES, hydrogens last, ±0.004 eV)

**N#Cc1ccc([C@@H]2CC[C@@H]2OC(F)(F)F)cc1**

conformer	shape	ΔE (eV)
1	C5-C6-C7-C8 18°; C9-C10-O11-C12 159°; C10-O11-C12-F13 174°	0.000
2	C5-C6-C7-C8 40°; C9-C10-O11-C12 155°; C10-O11-C12-F13 173°	0.031
3	C5-C6-C7-C8 -142°; C9-C10-O11-C12 97°; C10-O11-C12-F13 -56°	0.039

**N#Cc1ccc([C@@H]2CC[C@H]2OC(F)(F)F)cc1**

conformer	shape	ΔE (eV)
1	C5-C6-C7-C8 151°; C9-C10-O11-C12 -82°; C10-O11-C12-F13 58°	0.000
2	C5-C6-C7-C8 -130°; C9-C10-O11-C12 -175°; C10-O11-C12-F13 59°	0.008
3	C5-C6-C7-C8 -132°; C9-C10-O11-C12 -82°; C10-O11-C12-F13 179°	0.015
4	C5-C6-C7-C8 107°; C9-C10-O11-C12 -177°; C10-O11-C12-F13 56°	0.045
5	C5-C6-C7-C8 140°; C9-C10-O11-C12 80°; C10-O11-C12-F13 -171°	0.095

**CC(C)C1=CC(=O)C=CC1=O**

conformer	shape	ΔE (eV)
1	C1-C2-C4-C5 105°	0.000
2	C1-C2-C4-C5 117°	0.042

**C[Si](C)(C)[C@@H](Cl)COC(F)(F)F**

conformer	shape	ΔE (eV)
1	C1-Si2-C5-Cl6 -171°; Si2-C5-C7-O8 -51°; C5-C7-O8-C9 -179°; C7-O8-C9-F10 -179°	0.000
2	C1-Si2-C5-Cl6 57°; Si2-C5-C7-O8 171°; C5-C7-O8-C9 174°; C7-O8-C9-F10 178°	0.014
3	C1-Si2-C5-Cl6 58°; Si2-C5-C7-O8 174°; C5-C7-O8-C9 -101°; C7-O8-C9-F10 56°	0.040
4	C1-Si2-C5-Cl6 -67°; Si2-C5-C7-O8 149°; C5-C7-O8-C9 77°; C7-O8-C9-F10 -79°	0.151

**CC(=O)Oc1c[nH]c(C(=O)O)n1**

conformer	shape	ΔE (eV)
1	C1-C2-O4-C5 180°; C2-O4-C5-C6 2°; N7-C8-C9-O10 0°; C8-C9-O11-H18 0°; hydrogen bond O11-H···N12 2.18 Å	0.000
2	C1-C2-O4-C5 -179°; C2-O4-C5-C6 2°; N7-C8-C9-O10 -1°; C8-C9-O11-H18 180°	0.087
3	C1-C2-O4-C5 -176°; C2-O4-C5-C6 -98°; N7-C8-C9-O10 0°; C8-C9-O11-H18 0°; hydrogen bond O11-H···N12 2.19 Å	0.095
4	C1-C2-O4-C5 180°; C2-O4-C5-C6 -1°; N7-C8-C9-O10 179°; C8-C9-O11-H18 180°	0.169

18
CC(=O)Oc1c[nH]c(C(=O)O)n1 conformer 1, 0.000 eV
C -2.8459 -0.8912 2.1507
C -1.8653 -1.1167 1.0436
O -1.8033 -2.0806 0.3328
O -1.0268 -0.0500 0.9450
C -0.0457 -0.0434 -0.0040
C 0.2891 -0.9458 -0.9902
N 1.3612 -0.3673 -1.6189
C 1.6118 0.8046 -1.0071
C 2.7053 1.7032 -1.4127
O 3.4522 1.4492 -2.3193
O 2.7862 2.8174 -0.6812
N 0.7721 1.0365 -0.0164
H -2.3124 -0.7550 3.0887
H -3.5118 -1.7433 2.2164
H -3.4118 0.0173 1.9571
H -0.1244 -1.8913 -1.2724
H 1.8908 -0.7284 -2.3938
H 2.0789 2.7848 -0.0186

18
CC(=O)Oc1c[nH]c(C(=O)O)n1 conformer 2, 0.087 eV
C -0.6833 3.2866 1.7666
C -0.9667 1.8682 1.3825
O -1.9196 1.2206 1.7192
O 0.0166 1.4042 0.5703
C -0.0477 0.1297 0.0796
C -0.9963 -0.8614 0.2263
N -0.4945 -1.9018 -0.5041
C 0.6852 -1.5049 -1.0340
C 1.4456 -2.4398 -1.8683
O 1.0579 -3.5628 -2.0928
O 2.5835 -1.9292 -2.3414
N 0.9858 -0.2659 -0.6950
H -0.7891 3.9202 0.8877
H 0.3393 3.3818 2.1219
H -1.3865 3.5975 2.5302
H -1.9235 -0.9027 0.7588
H -0.8991 -2.8121 -0.6402
H 2.9925 -2.6281 -2.8672

18
CC(=O)Oc1c[nH]c(C(=O)O)n1 conformer 3, 0.095 eV
C 0.9887 0.4154 3.4478
C 0.2212 0.0559 2.2138
O -0.9636 -0.0750 2.1337
O 1.0668 -0.1187 1.1439
C 0.4510 -0.3607 -0.0531
C 0.2512 -1.5822 -0.6427
N -0.3501 -1.2899 -1.8359
C -0.4805 0.0510 -1.9018
C -1.0883 0.7358 -3.0553
O -1.5021 0.1440 -4.0160
O -1.1334 2.0634 -2.9309
N 0.0000 0.6521 -0.8303
H 0.7489 -0.3037 4.2268
H 0.6543 1.3940 3.7840
H 2.0567 0.4329 3.2646
H 0.4745 -2.5809 -0.3200
H -0.6539 -1.9244 -2.5546
H -0.7415 2.2911 -2.0738

18
CC(=O)Oc1c[nH]c(C(=O)O)n1 conformer 4, 0.169 eV
C -3.7241 -0.9426 0.2361
C -2.5063 -0.2835 -0.3317
O -2.4678 0.4130 -1.3086
O -1.4205 -0.5965 0.4199
C -0.1901 -0.1078 0.0807
C 0.2215 0.6868 -0.9689
N 1.5651 0.8304 -0.7590
C 1.8860 0.1425 0.3650
C 3.2558 0.0921 0.8920
O 3.6157 -0.4823 1.8788
O 4.0910 0.8063 0.0929
N 0.8310 -0.4412 0.8978
H -3.6449 -2.0190 0.0952
H -4.6039 -0.5689 -0.2745
H -3.7879 -0.7524 1.3042
H -0.2999 1.1309 -1.7911
H 2.2133 1.3510 -1.3224
H 4.9662 0.7412 0.4935

**CCOC#C[C@@](C)(Br)Oc1nnc([C@@](Br)(OC)OC#N)o1**

conformer	shape	ΔE (eV)
1	C1-C2-O3-C4 64°; C5-C6-O9-C10 52°; C6-O9-C10-N11 25°; N12-C13-C14-Br15 5°; C13-C14-O16-C17 177°	0.000
2	C1-C2-O3-C4 60°; C5-C6-O9-C10 -50°; C6-O9-C10-N11 -3°; N12-C13-C14-Br15 -117°; C13-C14-O16-C17 177°	0.018
3	C1-C2-O3-C4 174°; C5-C6-O9-C10 54°; C6-O9-C10-N11 14°; N12-C13-C14-Br15 116°; C13-C14-O16-C17 -179°	0.069